## Enthalpies of isomers of C10H12OS2 (calculated, isolated molecules, 298.15 K, from a machine-learned potential, ±0.01 eV)

| isomer | ΔH relative to the lowest isomer listed (eV) |
| --- | --- |
| C=C[C@@H](OC/C=C\S)c1cccs1 | 0.000 |
| C=C[C@@H](OC/C=C/S)c1cccs1 | 0.000 |